# Computed bond dissociation enthalpies of COCC=NCS(C)=O (gas phase, 298.15 K, ±0.5 kcal/mol)

| bond | radicals formed | bond dissociation enthalpy (kcal/mol) |
| --- | --- | --- |
| C-H | [CH2]S(=O)CN=CCOC + [H] | 102.0 |
| C-H | COC[C]=NCS(C)=O + [H] | 99.4 |
| C-H | [CH2]OCC=NCS(C)=O + [H] | 97.4 |
| C-H | COCC=N[CH]S(C)=O + [H] | 90.8 |
| C-C | [CH2]OC + [CH]=NCS(C)=O | 89.2 |
| C-O | [CH3] + CS(=O)CN=CC[O] | 84.4 |
| C-H | CO[CH]C=NCS(C)=O + [H] | 82.2 |
| C-N | COCC=[N] + [CH2]S(C)=O | 76.7 |
| C-O | C[O] + [CH2]C=NCS(C)=O | 73.2 |
| C-S | COCC=NC[S]=O + [CH3] | 56.4 |
| C-S | [CH2]N=CCOC + C[S]=O | 44.1 |